Bond dissociation enthalpy by substituent (computed, isolated molecules, 298.15 K, machine-learned potential, ±0.6 kcal/mol)

{"substituent": "H", "molecule": "NCCC(=O)O", "product": "N[CH]CC(=O)O + [H]", "bond_dissociation_enthalpy_kcal_per_mol": 92.2}
{"substituent": "4-cyanophenyl", "molecule": "N#Cc1ccc(C(CN)C(=O)O)cc1", "product": "N#Cc1ccc(C([CH]N)C(=O)O)cc1 + [H]", "bond_dissociation_enthalpy_kcal_per_mol": 92.5}
{"substituent": "cyanomethyl", "molecule": "N#CCC(CN)C(=O)O", "product": "N#CCC([CH]N)C(=O)O + [H]", "bond_dissociation_enthalpy_kcal_per_mol": 93.1}
{"substituent": "propynyl", "molecule": "CC#CC(CN)C(=O)O", "product": "CC#CC([CH]N)C(=O)O + [H]", "bond_dissociation_enthalpy_kcal_per_mol": 93.7}
{"substituent": "methylthio", "molecule": "CSC(CN)C(=O)O", "product": "CSC([CH]N)C(=O)O + [H]", "bond_dissociation_enthalpy_kcal_per_mol": 93.0}
{"substituent": "mercapto", "molecule": "NCC(S)C(=O)O", "product": "N[CH]C(S)C(=O)O + [H]", "bond_dissociation_enthalpy_kcal_per_mol": 89.9}

{"substituent": "4-fluorophenyl", "molecule": "CC(=O)OCC(=O)C(=O)Cc1ccc(F)cc1", "product": "CC(=O)OC[C]=O + O=[C]Cc1ccc(F)cc1", "bond_dissociation_enthalpy_kcal_per_mol": 74.9}
{"substituent": "carbamoyl", "molecule": "CC(=O)OCC(=O)C(=O)CC(N)=O", "product": "CC(=O)OC[C]=O + NC(=O)C[C]=O", "bond_dissociation_enthalpy_kcal_per_mol": 74.2}
{"substituent": "silyl", "molecule": "CC(=O)OCC(=O)C(=O)C[SiH3]", "product": "CC(=O)OC[C]=O + O=[C]C[SiH3]", "bond_dissociation_enthalpy_kcal_per_mol": 74.5}
{"substituent": "ethynyl", "molecule": "C#CCC(=O)C(=O)COC(C)=O", "product": "C#CC[C]=O + CC(=O)OC[C]=O", "bond_dissociation_enthalpy_kcal_per_mol": 74.3}
{"substituent": "propynyl", "molecule": "CC#CCC(=O)C(=O)COC(C)=O", "product": "CC#CC[C]=O + CC(=O)OC[C]=O", "bond_dissociation_enthalpy_kcal_per_mol": 74.3}
{"substituent": "H", "molecule": "CC(=O)OCC(=O)C(C)=O", "product": "CC(=O)OC[C]=O + C[C]=O", "bond_dissociation_enthalpy_kcal_per_mol": 74.1}
{"substituent": "dihydroxyboryl", "molecule": "CC(=O)OCC(=O)C(=O)CB(O)O", "product": "CC(=O)OC[C]=O + O=[C]CB(O)O", "bond_dissociation_enthalpy_kcal_per_mol": 75.2}

{"substituent": "fluoro", "molecule": "NCc1ccc2ccc(F)cc2n1", "product": "NCc1[c]cc2ccc(F)cc2n1 + [H]", "bond_dissociation_enthalpy_kcal_per_mol": 113.0}
{"substituent": "chloro", "molecule": "NCc1ccc2ccc(Cl)cc2n1", "product": "NCc1[c]cc2ccc(Cl)cc2n1 + [H]", "bond_dissociation_enthalpy_kcal_per_mol": 113.0}
{"substituent": "ethynyl", "molecule": "C#Cc1ccc2ccc(CN)nc2c1", "product": "C#Cc1ccc2c[c]c(CN)nc2c1 + [H]", "bond_dissociation_enthalpy_kcal_per_mol": 112.8}
{"substituent": "acetamido", "molecule": "CC(=O)Nc1ccc2ccc(CN)nc2c1", "product": "CC(=O)Nc1ccc2c[c]c(CN)nc2c1 + [H]", "bond_dissociation_enthalpy_kcal_per_mol": 113.0}
{"substituent": "amino", "molecule": "NCc1ccc2ccc(N)cc2n1", "product": "NCc1[c]cc2ccc(N)cc2n1 + [H]", "bond_dissociation_enthalpy_kcal_per_mol": 113.1}
{"substituent": "nitro", "molecule": "NCc1ccc2ccc([N+](=O)[O-])cc2n1", "product": "NCc1[c]cc2ccc([N+](=O)[O-])cc2n1 + [H]", "bond_dissociation_enthalpy_kcal_per_mol": 113.0}
{"substituent": "hydroxy", "molecule": "NCc1ccc2ccc(O)cc2n1", "product": "NCc1[c]cc2ccc(O)cc2n1 + [H]", "bond_dissociation_enthalpy_kcal_per_mol": 113.1}
{"substituent": "tert-butyl", "molecule": "CC(C)(C)c1ccc2ccc(CN)nc2c1", "product": "CC(C)(C)c1ccc2c[c]c(CN)nc2c1 + [H]", "bond_dissociation_enthalpy_kcal_per_mol": 112.8}